Computed enthalpies of isomers (isolated molecules, 298.15 K):

**C7H11N (±0.18 kcal/mol)**

| isomer | relative enthalpy (kcal/mol) |
| --- | --- |
| CC[C@H]1CC[C@@H]1C#N | 0.0 |
| CC[C@H]1CC[C@H]1C#N | 0.5 |

**C12H14O2 (±0.6 kcal/mol)**

| isomer | relative enthalpy (kcal/mol) |
| --- | --- |
| C=CC[C@H](C(=O)O)c1ccc(C)cc1 | 0.0 |
| C=CC[C@H](Cc1ccccc1)C(=O)O | 1.4 |
| CC(=O)CC(=O)CCc1ccccc1 | 3.0 |
| C=CCCOC(=O)Cc1ccccc1 | 10.3 |
| C=CCC(=O)OCCc1ccccc1 | 10.9 |
| O=C(Cc1ccccc1)OCC1CC1 | 17.5 |
| O=C(CC1CC1)OCc1ccccc1 | 18.0 |
| C=CCC(=O)Cc1ccc(OC)cc1 | 29.0 |

**C5H7F3O3 (±0.5 kcal/mol)**

| isomer | relative enthalpy (kcal/mol) |
| --- | --- |
| O=C(CCO)OCC(F)(F)F | 0.0 |
| O=C(CC(F)(F)F)OCCO | 0.9 |

**C3H8BBrO2S (±0.4 kcal/mol)**

| isomer | relative enthalpy (kcal/mol) |
| --- | --- |
| OB(O)[C@H](Br)CCS | 0.0 |
| OB(O)CC[C@H](S)Br | 2.9 |
| CSC[C@H](Br)B(O)O | 3.4 |

**C6H14N2O (±0.19 kcal/mol)**

| isomer | relative enthalpy (kcal/mol) |
| --- | --- |
| COC[N@]1C[C@H]1N(C)C | 0.0 |
| COC[N@]1C[C@@H]1N(C)C | 1.0 |

**C12H16O2 (±0.2 kcal/mol)**

| isomer | relative enthalpy (kcal/mol) |
| --- | --- |
| CO[C@H]1CCC[C@H](c2ccccc2)O1 | 0.0 |
| CO[C@H]1CCC[C@@H](c2ccccc2)O1 | 1.1 |